**Geometry, calculated (gas phase, Å, at the energy minimum)**

36
C11H22OSSi
H 1.2854 3.1517 -0.3250
C -2.8351 -1.7215 3.2180
H 2.9791 1.7174 -3.1368
H 0.8936 -0.9628 1.1640
C -2.2739 0.3609 1.0519
C 0.1639 -0.2027 0.8676
H -3.5021 -0.8857 3.0218
H -4.0144 1.0417 0.0792
O -0.9718 0.0556 3.8033
H -0.7804 -2.2208 -3.0398
Si 1.9693 0.8789 -1.0409
C 2.0403 1.2279 -2.8726
H -0.4654 0.8055 -0.9310
C 2.1125 2.4803 -0.0887
H 4.3221 0.1600 -0.8043
C -1.2370 -0.6896 1.2523
H 0.6904 -2.0304 -1.1308
C 3.3545 -0.2777 -0.5530
H 3.0399 2.9952 -0.3457
C -3.2925 0.2467 0.1997
H 1.9615 0.3086 -3.4531
H -3.0361 -2.5487 2.5386
H -3.4196 -0.6412 -0.4066
C 0.1005 -1.1691 -1.4370
S -1.1345 -1.1896 3.0105
H 3.3520 -0.4760 0.5198
H -2.9294 -2.0528 4.2489
H 1.2246 1.8854 -3.1783
C 0.2990 0.0773 -0.6354
H 2.1137 2.3171 0.9895
H -1.3222 -0.4656 -2.8247
H -2.1523 1.2583 1.6487
H 3.2802 -1.2335 -1.0740
H 0.3843 0.6926 1.4528
H -1.4878 -1.5994 0.6991
C -0.7122 -1.2942 -2.4883
SMILES: C=C[C@@H](C[C@H](C=C)[Si](C)(C)C)[S@](C)=O